Heats of reaction (computed, gas phase, 298.15 K, machine-learned potential, ±0.8 kcal/mol)

{"reaction": "COCC(O)(O)Cc1ccccc1 + ClCl → OC(O)(COCCl)Cc1ccccc1 + Cl", "type": "chlorination of a saturated carbon", "heat_of_reaction_kcal_per_mol": -31.5, "delta_g_kcal_per_mol": -30.5}
{"reaction": "COCC(O)(O)Cc1ccccc1 + C → CCOC + OC(O)Cc1ccccc1", "type": "exchange of groups with methane", "heat_of_reaction_kcal_per_mol": 7.5, "delta_g_kcal_per_mol": 4.8}
{"reaction": "CC(C)C(CCCc1ccccc1)C[N+](=O)[O-] + C → CC(C)C(C)C[N+](=O)[O-] + CCCc1ccccc1", "type": "exchange of groups with methane", "heat_of_reaction_kcal_per_mol": 2.7, "delta_g_kcal_per_mol": -1.2}
{"reaction": "CC(C)C(CCCc1ccccc1)C[N+](=O)[O-] + ClCl → CC(C)C(CCCc1cccc(Cl)c1)C[N+](=O)[O-] + Cl", "type": "chlorination of the aromatic ring", "heat_of_reaction_kcal_per_mol": -29.1, "delta_g_kcal_per_mol": -28.1}
{"reaction": "C=Cc1cc(C)cc(C(=O)OC)c1 + O → COC(=O)c1cc(C)cc(CCO)c1", "type": "addition of water to the C=C bond", "heat_of_reaction_kcal_per_mol": -7.5, "delta_g_kcal_per_mol": 3.9}
{"reaction": "C=Cc1cc(C)cc(C(=O)OC)c1 + [H][H] → CCc1cc(C)cc(C(=O)OC)c1", "type": "hydrogenation of the C=C bond", "heat_of_reaction_kcal_per_mol": -28.3, "delta_g_kcal_per_mol": -19.6}
{"reaction": "CSCN=CCC(C)=O + C → CC + CSCN=CCC=O", "type": "exchange of groups with methane", "heat_of_reaction_kcal_per_mol": 10.3, "delta_g_kcal_per_mol": 9.5}
{"reaction": "CSCN=CCC(C)=O + NO → CSCN=CCC(C)=NO + O", "type": "oxime formation", "heat_of_reaction_kcal_per_mol": -11.1, "delta_g_kcal_per_mol": -9.3}
{"reaction": "CC(=O)OCNC(=O)c1cccc(C(N)=O)c1 + ClCl → CC(=O)OCNC(=O)c1ccc(Cl)c(C(N)=O)c1 + Cl", "type": "chlorination of the aromatic ring", "heat_of_reaction_kcal_per_mol": -26.3, "delta_g_kcal_per_mol": -25.5}
{"reaction": "CC(=O)OCNC(=O)c1cccc(C(N)=O)c1 + O[N+](=O)[O-] → CC(=O)OCNC(=O)c1cccc(C(N)=O)c1[N+](=O)[O-] + O", "type": "nitration of the aromatic ring with nitric acid", "heat_of_reaction_kcal_per_mol": -20.6, "delta_g_kcal_per_mol": -18.5}
{"reaction": "C=CC(S)c1nnc(C(=O)C2CCOC2)o1 + C → C=CC + O=C(c1nnc(CS)o1)C1CCOC1", "type": "exchange of groups with methane", "heat_of_reaction_kcal_per_mol": 3.1, "delta_g_kcal_per_mol": 0.5}
{"reaction": "C=CC(S)c1nnc(C(=O)C2CCOC2)o1 + CO → C=CC(S)c1nnc(C(O)(OC)C2CCOC2)o1", "type": "addition of methanol to the carbonyl group", "heat_of_reaction_kcal_per_mol": -10.2, "delta_g_kcal_per_mol": 2.7}
{"reaction": "C=Cc1cnc(C(C)C)cn1 + BrBr → CC(C)c1cnc(C(Br)CBr)cn1", "type": "addition of bromine to the C=C bond", "heat_of_reaction_kcal_per_mol": -26.4, "delta_g_kcal_per_mol": -14.8}
{"reaction": "Cc1ccc2c(C(F)(F)F)c[nH]c2c1 + ClCl → FC(F)(F)c1c[nH]c2cc(CCl)ccc12 + Cl", "type": "chlorination of a saturated carbon", "heat_of_reaction_kcal_per_mol": -27.2, "delta_g_kcal_per_mol": -26.2}
{"reaction": "Cc1ccc2c(C(F)(F)F)c[nH]c2c1 + ClCl → Cc1cc2[nH]cc(C(F)(F)F)c2cc1Cl + Cl", "type": "chlorination of the aromatic ring", "heat_of_reaction_kcal_per_mol": -29.4, "delta_g_kcal_per_mol": -28.3}